# Geometry and vibrations (calculated, gas phase, Å, at the energy minimum)

## CC(=O)[C@@H]1C[C@@H](OC(F)(F)F)Nc2cn[nH]c21, C9H10F3N3O2

Frequencies (harmonic, cm-1): 31, 40, 52, 70, 105, 149, 163, 173, 193, 264, 272, 337, 364, 382, 403, 440, 466, 518, 543, 557, 569, 590, 612, 630, 656, 682, 703, 711, 733, 796, 832, 844, 907, 938, 965, 969, 999, 1010, 1047, 1076, 1129, 1156, 1176, 1197, 1219, 1222, 1249, 1266, 1288, 1312, 1321, 1351, 1361, 1386, 1399, 1402, 1408, 1450, 1472, 1481, 1490, 1502, 1581, 1653, 1765, 2989, 3046, 3065, 3116, 3117, 3130, 3168, 3255, 3607, 3678
Zero-point energy: 126.1 kcal/mol
Entropy at 298.15 K (vibrations below 60 cm^-1 counted as 60): 511.6 J/(mol K)
Rotational constants (GHz): 0.710, 0.330, 0.255

27
CC(=O)[C@@H]1C[C@@H](OC(F)(F)F)Nc2cn[nH]c21 C9H10F3N3O2
C -1.0077 1.1098 3.0842
C -1.1019 -0.1401 2.2519
O -1.7588 -1.0945 2.6086
C -0.2806 -0.1927 0.9736
C -0.2400 1.1356 0.2002
C 0.4985 0.9786 -1.1213
O 1.8509 0.5275 -0.7293
C 2.8360 0.9351 -1.5279
F 2.6317 0.6059 -2.8158
F 2.9955 2.2668 -1.5096
F 3.9681 0.3815 -1.1360
N -0.1597 0.0694 -1.9852
C -0.6158 -1.1058 -1.3594
C -1.1116 -2.3111 -1.8856
N -1.4986 -3.1297 -0.9065
N -1.2448 -2.4635 0.2259
C -0.7205 -1.2339 0.0053
H -1.5069 1.9339 2.5740
H 0.0347 1.3976 3.2223
H -1.4807 0.9395 4.0456
H 0.7406 -0.4099 1.3149
H 0.2587 1.9093 0.7791
H -1.2550 1.4649 -0.0268
H 0.6155 1.9374 -1.6204
H 0.3173 -0.0748 -2.8601
H -1.2066 -2.6186 -2.9126
H -1.5583 -2.8183 1.1108

## CC(=O)[C@@H]1C[C@H](OC(F)(F)F)Nc2cn[nH]c21, C9H10F3N3O2

Frequencies (harmonic, cm-1): 32, 44, 59, 71, 100, 108, 154, 175, 213, 246, 309, 346, 362, 381, 438, 451, 462, 473, 490, 523, 572, 606, 611, 637, 675, 680, 698, 708, 756, 801, 813, 848, 896, 924, 962, 974, 985, 1005, 1040, 1062, 1129, 1145, 1178, 1183, 1219, 1238, 1242, 1256, 1275, 1286, 1319, 1344, 1362, 1382, 1394, 1398, 1403, 1457, 1465, 1482, 1483, 1501, 1581, 1658, 1774, 3043, 3046, 3081, 3120, 3122, 3142, 3169, 3256, 3604, 3682
Zero-point energy: 126.0 kcal/mol
Entropy at 298.15 K (vibrations below 60 cm^-1 counted as 60): 512.3 J/(mol K)
Rotational constants (GHz): 0.692, 0.398, 0.321

27
CC(=O)[C@@H]1C[C@H](OC(F)(F)F)Nc2cn[nH]c21 C9H10F3N3O2
C 1.6163 1.1070 -1.6017
C 0.1675 1.4738 -1.4558
O -0.2279 2.6123 -1.5504
C -0.8689 0.3566 -1.2193
C -1.7126 0.6646 0.0335
C -1.0158 0.2235 1.3109
O 0.2571 0.9712 1.3139
C 0.7342 1.2929 2.5157
F -0.0547 2.1520 3.1710
F 0.8694 0.2238 3.3226
F 1.9227 1.8491 2.3707
N -0.8125 -1.1820 1.3385
C -0.2878 -1.7029 0.1438
C 0.2875 -2.9514 -0.1579
N 0.5821 -3.0370 -1.4541
N 0.1953 -1.8626 -1.9732
C -0.3303 -1.0188 -1.0475
H 1.7608 0.5228 -2.5122
H 2.2113 2.0129 -1.6554
H 1.9332 0.4848 -0.7665
H -1.5345 0.4124 -2.0846
H -2.6589 0.1286 -0.0231
H -1.9111 1.7325 0.0776
H -1.5750 0.5299 2.1914
H -0.3530 -1.5063 2.1739
H 0.4970 -3.7807 0.4954
H 0.3087 -1.7089 -2.9573